Relaxed molecules: calculated positions (nm); atoms in the order of the SMILES, hydrogens last

CP(C)[C@@H]1NC(=O)[C@H]1[N+](=O)[O-]:

Double bonds: C6=O7, N9=O10

C1: at (0.0446, 0.1875, -0.1385)
P2: at (-0.0902, 0.0631, -0.1361)
C3: at (-0.1867, 0.1210, 0.0088)
C4: at (0.0064, -0.0758, -0.0612)
N5: at (-0.0747, -0.1894, -0.0145)
C6: at (-0.0250, -0.1922, 0.1122)
O7: at (-0.0416, -0.2624, 0.2075)
C8: at (0.0608, -0.0657, 0.0834)
N9: at (0.2065, -0.0904, 0.0968)
O10: at (0.2690, -0.0169, 0.1715)
O11: at (0.2533, -0.1832, 0.0326)
H12: at (0.0927, 0.1985, -0.0411)
H13: at (0.1195, 0.1594, -0.2123)
H14: at (0.0033, 0.2839, -0.1679)
H15: at (-0.2516, 0.2021, -0.0238)
H16: at (-0.1246, 0.1575, 0.0907)
H17: at (-0.2503, 0.0402, 0.0449)
H18: at (0.0852, -0.1061, -0.1304)
H19: at (-0.1337, -0.2543, -0.0638)
H20: at (0.0372, 0.0227, 0.1412)

C#CC[C@@H](C=C)C[C@H](C=C)c1ccccc1:

Double bonds: C5=C6, C9=C10
Triple bond: C1#C2
Aromatic bonds: C11:C12, C11:C16, C12:C13, C13:C14, C14:C15, C15:C16

C4 [C@@H]: H20, C5, C7 clockwise seen from C3
C8 [C@H]: H26, C9, C11 anticlockwise seen from C7

C1: at (-0.1700, 0.2469, -0.2811)
C2: at (-0.0791, 0.1745, -0.2492)
C3: at (0.0306, 0.0874, -0.2072)
C4: at (0.0840, 0.1210, -0.0666)
C5: at (0.1526, 0.2544, -0.0663)
C6: at (0.2798, 0.2730, -0.0315)
C7: at (-0.0265, 0.1193, 0.0393)
C8: at (-0.1077, -0.0109, 0.0453)
C9: at (-0.2083, -0.0029, 0.1568)
C10: at (-0.3401, 0.0021, 0.1384)
C11: at (-0.0199, -0.1332, 0.0614)
C12: at (0.0747, -0.1413, 0.1637)
C13: at (0.1543, -0.2542, 0.1784)
C14: at (0.1407, -0.3614, 0.0906)
C15: at (0.0465, -0.3547, -0.0115)
C16: at (-0.0330, -0.2413, -0.0255)
H17: at (-0.2498, 0.3106, -0.3103)
H18: at (0.1124, 0.0956, -0.2790)
H19: at (-0.0032, -0.0162, -0.2094)
H20: at (0.1578, 0.0443, -0.0419)
H21: at (0.0919, 0.3393, -0.0961)
H22: at (0.3423, 0.1899, -0.0013)
H23: at (0.3246, 0.3714, -0.0319)
H24: at (0.0191, 0.1385, 0.1367)
H25: at (-0.0958, 0.2016, 0.0206)
H26: at (-0.1634, -0.0213, -0.0483)
H27: at (-0.1678, -0.0003, 0.2574)
H28: at (-0.3829, -0.0004, 0.0391)
H29: at (-0.4084, 0.0090, 0.2219)
H30: at (0.0868, -0.0586, 0.2325)
H31: at (0.2271, -0.2586, 0.2581)
H32: at (0.2027, -0.4491, 0.1016)
H33: at (0.0349, -0.4374, -0.0801)
H34: at (-0.1066, -0.2369, -0.1048)

C[Si](C)(C)[C@@H](Br)CCOc1ccccc1:

Aromatic bonds: C10:C11, C10:C15, C11:C12, C12:C13, C13:C14, C14:C15

C5 [C@@H]: H25, Br6, C7 clockwise seen from Si2

C1: at (-0.1819, -0.1876, -0.2475)
Si2: at (-0.0880, -0.2745, -0.1112)
C3: at (-0.2056, -0.3731, -0.0059)
C4: at (0.0451, -0.3829, -0.1836)
C5: at (-0.0074, -0.1396, -0.0058)
Br6: at (0.0814, -0.2259, 0.1477)
C7: at (0.0927, -0.0519, -0.0797)
C8: at (0.1413, 0.0671, 0.0000)
O9: at (0.0279, 0.1482, 0.0264)
C10: at (0.0471, 0.2611, 0.0999)
C11: at (-0.0666, 0.3392, 0.1214)
C12: at (-0.0572, 0.4562, 0.1950)
C13: at (0.0651, 0.4967, 0.2481)
C14: at (0.1775, 0.4186, 0.2265)
C15: at (0.1698, 0.3006, 0.1524)
H16: at (-0.2524, -0.1148, -0.2071)
H17: at (-0.1151, -0.1351, -0.3159)
H18: at (-0.2389, -0.2597, -0.3062)
H19: at (-0.2600, -0.4453, -0.0672)
H20: at (-0.1527, -0.4277, 0.0721)
H21: at (-0.2791, -0.3085, 0.0423)
H22: at (0.1128, -0.3257, -0.2474)
H23: at (0.0012, -0.4619, -0.2448)
H24: at (0.1044, -0.4300, -0.1051)
H25: at (-0.0835, -0.0769, 0.0405)
H26: at (0.1787, -0.1112, -0.1111)
H27: at (0.0439, -0.0143, -0.1703)
H28: at (0.2151, 0.1238, -0.0574)
H29: at (0.1870, 0.0344, 0.0937)
H30: at (-0.1605, 0.3065, 0.0795)
H31: at (-0.1458, 0.5160, 0.2110)
H32: at (0.0722, 0.5879, 0.3055)
H33: at (0.2731, 0.4488, 0.2671)
H34: at (0.2588, 0.2415, 0.1370)

CCC(=S)c1ccc(OC)cc1:

Double bond: C3=S4
Aromatic bonds: C5:C6, C5:C12, C6:C7, C7:C8, C8:C11, C11:C12

C1: at (-0.3137, 0.0665, -0.1653)
C2: at (-0.1957, 0.1606, -0.1909)
C3: at (-0.0661, 0.0842, -0.2023)
S4: at (-0.0047, 0.0537, -0.3510)
C5: at (-0.0027, 0.0365, -0.0781)
C6: at (-0.0533, 0.0710, 0.0485)
C7: at (0.0070, 0.0266, 0.1645)
C8: at (0.1205, -0.0544, 0.1580)
O9: at (0.1727, -0.0926, 0.2768)
C10: at (0.2891, -0.1735, 0.2732)
C11: at (0.1725, -0.0905, 0.0336)
C12: at (0.1108, -0.0450, -0.0820)
H13: at (-0.4063, 0.1233, -0.1576)
H14: at (-0.3007, 0.0095, -0.0735)
H15: at (-0.3234, -0.0040, -0.2477)
H16: at (-0.1888, 0.2348, -0.1111)
H17: at (-0.2115, 0.2140, -0.2842)
H18: at (-0.1409, 0.1335, 0.0572)
H19: at (-0.0319, 0.0535, 0.2617)
H20: at (0.2694, -0.2686, 0.2237)
H21: at (0.3709, -0.1221, 0.2226)
H22: at (0.3160, -0.1912, 0.3768)
H23: at (0.2599, -0.1532, 0.0256)
H24: at (0.1508, -0.0727, -0.1786)